# Calculated enthalpies of isomers (gas phase, 298.15 K)

## C11H11BrO (±1 kJ/mol)

isomer: relative enthalpy (kJ/mol)
- Cc1ccc(/C=C\C(=O)CBr)cc1: 20.6
- Cc1ccc(/C=C/C(=O)CBr)cc1: 0.0

## C5H5NO6 (±2 kJ/mol)

- COC(=O)C(=O)CC(=O)[N+](=O)[O-]: 68.0
- O=C(O)CC(=O)C(=O)C[N+](=O)[O-]: 16.4
- O=C(O)CC(=O)CC(=O)[N+](=O)[O-]: 0.0